**Reaction enthalpies from bond strengths (computed, isolated molecules, 298.15 K, bond dissociation enthalpies in kJ/mol, ±2 kJ/mol)**

C=CC(C)CC(C)=O + OO (hydrogen peroxide) → O (water) + C=CC(C)(O)CC(C)=O
Broken: H-C in C=CC(C)CC(C)=O 346.2, O-O in OO (hydrogen peroxide) 209.5
Formed: H-O in O (water) 496.4, C-O in C=CC(C)(O)CC(C)=O 347.0
ΔH = 555.7 - 843.4 = -287.7 kJ/mol